Calculated positions (Å), displacements from the relaxed shape (Å), forces (eV/Å, ±0.009) and work on the way back, half of force times distance (eV), a distorted molecule. Atoms in the order of the SMILES, hydrogens last

COC[C@@H]1COC(=O)[C@@H]1C(F)F

atom  x (Å)   y (Å)   z (Å)   dx (Å)  dy (Å)  dz (Å)  Fx (eV/Å)  Fy (eV/Å)  Fz (eV/Å)  work (eV)
C1    -0.357  -0.395  3.207   -0.003  -0.024  0.013   0.934      0.883      -0.713     0.017
O2    -0.839  -0.578  1.876   0.001   0.000   -0.010  -0.181     -0.056     0.199      0.001
C3    -0.105  0.149   0.908   -0.024  0.015   -0.026  1.910      0.094      1.714      0.044
C4    -0.665  -0.139  -0.418  0.040   0.021   0.001   -3.389     -1.139     0.049      0.080
C5    -0.589  -1.653  -0.773  -0.018  -0.009  -0.006  1.672      0.949      0.261      0.020
O6    0.686   -1.772  -1.487  0.008   0.002   -0.009  -0.305     -0.440     -0.063     0.001
C7    1.059   -0.588  -2.056  0.032   0.005   -0.033  -5.072     -0.849     3.967      0.149
O8    1.990   -0.437  -2.694  0.001   0.004   0.022   4.297      0.729      -3.138     0.031
C9    -0.002  0.435   -1.592  -0.007  -0.025  0.031   0.952      1.584      -2.575     0.063
C10   0.643   1.811   -1.500  0.001   -0.008  -0.004  -0.700     -0.896     1.608      0.000
F11   1.599   1.826   -0.534  0.000   0.000   0.000   0.101      0.016      0.039      0.000
F12   -0.292  2.716   -1.147  0.007   -0.014  -0.017  -0.432     0.390      0.253      0.006
H13   -0.384  0.701   3.468   -0.001  0.012   0.008   -0.032     -1.025     -0.039     0.006
H14   0.704   -0.749  3.295   0.030   -0.019  0.003   -0.798     0.265      -0.056     0.015
H15   -0.989  -0.980  3.857   0.006   -0.051  -0.013  -0.145     0.017      0.126      0.002
H16   -0.123  1.235   1.161   -0.013  0.030   0.010   0.105      -0.677     -0.267     0.012
H17   0.961   -0.224  0.924   -0.007  -0.037  -0.040  -0.677     0.598      0.158      0.012
H18   -1.765  0.143   -0.365  -0.012  0.013   0.011   1.201      -0.228     -0.207     0.010
H19   -0.515  -2.299  0.091   0.005   -0.022  -0.021  -0.090     0.023      0.085      0.001
H20   -1.382  -1.949  -1.417  -0.010  0.036   0.005   -0.567     -0.267     -0.543     0.003
H21   -0.707  0.542   -2.463  -0.003  0.011   -0.010  0.400      -0.260     0.792      0.006
H22   1.080   2.150   -2.381  -0.024  0.004   0.044   0.813      0.290      -1.650     0.045

Sum of the work: 0.525 eV. Energy above the relaxed shape: 0.514 eV